Isomers of C10H15N (calculated, gas phase, 298.15 K, from a machine-learned potential, ±0.009 eV)

isomer: ΔH relative to the lowest isomer listed (eV)
- C=CC/C=C/C=C\C=C/CN: 0.128
- C=CC/C=C/C=C/C=C\CN: 0.058
- C=CC/C=C/C=C/C=C/CN: 0.000
- C=CC/C=C/C=C\C=C\CN: 0.054